# Calculated electron affinities of radicals (gas phase, 298.15 K, ±0.02 eV)

radical,anion,electron affinity (eV)
Nc1ncnc(N[O])n1,Nc1ncnc(N[O-])n1,1.776
Nc1ncnc([N]O)n1,Nc1ncnc([N-]O)n1,2.449
NC1=NC=N[N]1,Nc1ncn[n-]1,2.602
[NH]c1ncnc(NO)n1,[NH-]c1ncnc(NO)n1,3.392